# Bond dissociation enthalpies (computed, isolated molecules, 298.15 K, some bonds left out, ±1.9 kJ/mol)

## OCC1CN1

{"bond": "O-H", "radicals_formed": "[O]CC1CN1 + [H] (hydrogen atom)", "bond_dissociation_enthalpy_kj_per_mol": 447.1}
{"bond": "C-H", "radicals_formed": "OC[C]1CN1 + [H] (hydrogen atom)", "bond_dissociation_enthalpy_kj_per_mol": 442.7}
{"bond": "C-H", "radicals_formed": "OCC1[CH]N1 + [H] (hydrogen atom)", "bond_dissociation_enthalpy_kj_per_mol": 442.3}
{"bond": "N-H", "radicals_formed": "OCC1C[N]1 + [H] (hydrogen atom)", "bond_dissociation_enthalpy_kj_per_mol": 401.2}
{"bond": "C-C", "radicals_formed": "[CH2]O + [CH]1CN1", "bond_dissociation_enthalpy_kj_per_mol": 399.1}
{"bond": "C-O", "radicals_formed": "[OH] (hydroxyl radical) + [CH2]C1CN1", "bond_dissociation_enthalpy_kj_per_mol": 389.8}
{"bond": "C-H", "radicals_formed": "O[CH]C1CN1 + [H] (hydrogen atom)", "bond_dissociation_enthalpy_kj_per_mol": 386.6}

## CC(C)(C)N1CC1

{"bond": "C-H", "radicals_formed": "CC(C)(C)N1[CH]C1 + [H] (hydrogen atom)", "bond_dissociation_enthalpy_kj_per_mol": 430.8}
{"bond": "C-H", "radicals_formed": "[CH2]C(C)(C)N1CC1 + [H] (hydrogen atom)", "bond_dissociation_enthalpy_kj_per_mol": 430.6}
{"bond": "C-C", "radicals_formed": "[CH3] (methyl radical) + C[C](C)N1CC1", "bond_dissociation_enthalpy_kj_per_mol": 343.4}
{"bond": "C-N", "radicals_formed": "C[C](C)C (tert-butyl radical) + C1C[N]1", "bond_dissociation_enthalpy_kj_per_mol": 320.7}

## FC(F)C1CCCNC1

{"bond": "C-F", "radicals_formed": "[F] (fluorine atom) + F[CH]C1CCCNC1", "bond_dissociation_enthalpy_kj_per_mol": 507.4}
{"bond": "C-H", "radicals_formed": "F[C](F)C1CCCNC1 + [H] (hydrogen atom)", "bond_dissociation_enthalpy_kj_per_mol": 422.7}
{"bond": "C-H", "radicals_formed": "FC(F)[C]1CCCNC1 + [H] (hydrogen atom)", "bond_dissociation_enthalpy_kj_per_mol": 418.4}
{"bond": "C-H", "radicals_formed": "FC(F)C1C[CH]CNC1 + [H] (hydrogen atom)", "bond_dissociation_enthalpy_kj_per_mol": 417.7}
{"bond": "C-H", "radicals_formed": "FC(F)C1[CH]CCNC1 + [H] (hydrogen atom)", "bond_dissociation_enthalpy_kj_per_mol": 415.4}
{"bond": "C-C", "radicals_formed": "F[CH]F + [CH]1CCCNC1", "bond_dissociation_enthalpy_kj_per_mol": 402.0}
{"bond": "N-H", "radicals_formed": "FC(F)C1CCC[N]C1 + [H] (hydrogen atom)", "bond_dissociation_enthalpy_kj_per_mol": 400.7}
{"bond": "C-H", "radicals_formed": "FC(F)C1[CH]NCCC1 + [H] (hydrogen atom)", "bond_dissociation_enthalpy_kj_per_mol": 385.6}
{"bond": "C-H", "radicals_formed": "FC(F)C1CC[CH]NC1 + [H] (hydrogen atom)", "bond_dissociation_enthalpy_kj_per_mol": 385.2}

## CN1CCCCC1Cl

{"bond": "C-H", "radicals_formed": "CN1C[CH]CCC1Cl + [H] (hydrogen atom)", "bond_dissociation_enthalpy_kj_per_mol": 418.5}
{"bond": "C-H", "radicals_formed": "CN1CC[CH]CC1Cl + [H] (hydrogen atom)", "bond_dissociation_enthalpy_kj_per_mol": 418.3}
{"bond": "C-H", "radicals_formed": "CN1CCCC[C]1Cl + [H] (hydrogen atom)", "bond_dissociation_enthalpy_kj_per_mol": 405.0}
{"bond": "C-H", "radicals_formed": "[CH2]N1CCCCC1Cl + [H] (hydrogen atom)", "bond_dissociation_enthalpy_kj_per_mol": 396.0}
{"bond": "C-H", "radicals_formed": "CN1[CH]CCCC1Cl + [H] (hydrogen atom)", "bond_dissociation_enthalpy_kj_per_mol": 391.7}
{"bond": "C-N", "radicals_formed": "[CH3] (methyl radical) + ClC1CCCC[N]1", "bond_dissociation_enthalpy_kj_per_mol": 357.1}
{"bond": "C-Cl", "radicals_formed": "CN1[CH]CCCC1 + [Cl] (chlorine atom)", "bond_dissociation_enthalpy_kj_per_mol": 350.4}